# Computed enthalpies of homolysis (isolated molecules, 298.15 K, some bonds left out, ±0.7 kcal/mol)

## N#Cc1ccc(CC(=N)c2ccc(Cl)cc2)cc1

bond: radicals formed, enthalpy of homolysis (kcal/mol)
C-C: [CH2]c1ccc(C#N)cc1 + N=[C]c1ccc(Cl)cc1, 75.0
C-H: N#Cc1ccc([CH]C(=N)c2ccc(Cl)cc2)cc1 + hydrogen atom ([H]), 83.2
N-H: [N]=C(Cc1ccc(C#N)cc1)c1ccc(Cl)cc1 + hydrogen atom ([H]), 91.5
C-C: N#Cc1cc[c]cc1 + [CH2]C(=N)c1ccc(Cl)cc1, 94.3
C-Cl: N#Cc1ccc(CC(=N)c2cc[c]cc2)cc1 + chlorine atom ([Cl]), 97.1
C-C: N#Cc1ccc(C[C]=N)cc1 + Clc1cc[c]cc1, 103.6
C-H: N#Cc1ccc(CC(=N)c2[c]cc(Cl)cc2)cc1 + hydrogen atom ([H]), 110.8
C-H: N#Cc1c[c]c(CC(=N)c2ccc(Cl)cc2)cc1 + hydrogen atom ([H]), 113.0
C-H: N#Cc1[c]cc(CC(=N)c2ccc(Cl)cc2)cc1 + hydrogen atom ([H]), 114.0
C-H: N#Cc1ccc(CC(=N)c2c[c]c(Cl)cc2)cc1 + hydrogen atom ([H]), 114.4
C-C: [C]#N + N=C(Cc1cc[c]cc1)c1ccc(Cl)cc1, 132.9

## Cc1c(B(O)O)ccc2cc(NCc3csnn3)c3[nH]ncc3c12

C-N: Cc1c(B(O)O)ccc2cc([NH])c3[nH]ncc3c12 + [CH2]c1csnn1, 60.3
C-H: Cc1c(B(O)O)ccc2cc(N[CH]c3csnn3)c3[nH]ncc3c12 + hydrogen atom ([H]), 80.5
N-H: Cc1c(B(O)O)ccc2cc([N]Cc3csnn3)c3[nH]ncc3c12 + hydrogen atom ([H]), 82.9
C-H: [CH2]c1c(B(O)O)ccc2cc(NCc3csnn3)c3[nH]ncc3c12 + hydrogen atom ([H]), 89.8
N-H: Cc1c(B(O)O)ccc2cc(NCc3csnn3)c3c(c12)C=N[N]3 + hydrogen atom ([H]), 95.9
C-C: methyl radical ([CH3]) + OB(O)c1[c]c2c(cc1)cc(NCc1csnn1)c1[nH]ncc12, 99.7
C-C: [CH2]Nc1cc2ccc(B(O)O)c(C)c2c2cn[nH]c12 + [c]1csnn1, 100.7
C-N: Cc1c(B(O)O)ccc2c[c]c3[nH]ncc3c12 + [NH]Cc1csnn1, 101.6
C-H: Cc1c(B(O)O)[c]cc2cc(NCc3csnn3)c3[nH]ncc3c12 + hydrogen atom ([H]), 109.9
C-H: Cc1c(B(O)O)c[c]c2cc(NCc3csnn3)c3[nH]ncc3c12 + hydrogen atom ([H]), 112.8
C-H: Cc1c(B(O)O)ccc2[c]c(NCc3csnn3)c3[nH]ncc3c12 + hydrogen atom ([H]), 113.0
O-H: Cc1c(B([O])O)ccc2cc(NCc3csnn3)c3[nH]ncc3c12 + hydrogen atom ([H]), 113.6
C-B: Cc1[c]ccc2cc(NCc3csnn3)c3[nH]ncc3c12 + O[B]O, 114.6
C-H: Cc1c(B(O)O)ccc2cc(NCc3csnn3)c3[nH]n[c]c3c12 + hydrogen atom ([H]), 116.0
C-H: Cc1c(B(O)O)ccc2cc(NCc3[c]snn3)c3[nH]ncc3c12 + hydrogen atom ([H]), 119.2
B-O: Cc1c([B]O)ccc2cc(NCc3csnn3)c3[nH]ncc3c12 + hydroxyl radical ([OH]), 148.2

## COC1CCC(Cl)NC1

C-O: methyl radical ([CH3]) + [O]C1CCC(Cl)NC1, 83.4
C-Cl: COC1CC[CH]NC1 + chlorine atom ([Cl]), 83.4
C-O: methoxy radical (C[O]) + ClC1CC[CH]CN1, 86.7
C-H: COC1CC[C](Cl)NC1 + hydrogen atom ([H]), 95.1
C-H: CO[C]1CCC(Cl)NC1 + hydrogen atom ([H]), 95.8
C-H: COC1[CH]NC(Cl)CC1 + hydrogen atom ([H]), 96.0
C-H: [CH2]OC1CCC(Cl)NC1 + hydrogen atom ([H]), 99.4
N-H: COC1CCC(Cl)[N]C1 + hydrogen atom ([H]), 99.9
C-H: COC1[CH]CC(Cl)NC1 + hydrogen atom ([H]), 103.2